Computed enthalpies of homolysis of CN(C)N1CCC(C(F)(F)F)C1 (gas phase, 298.15 K, ±2 kJ/mol)

bond: radicals formed; enthalpy of homolysis (kJ/mol)
- N-N: C[N]C + FC(F)(F)C1CC[N]C1; 231.2
- C-N: [CH3] + C[N]N1CCC(C(F)(F)F)C1; 266.7
- C-H: CN(C)N1[CH]C(C(F)(F)F)CC1 + [H]; 377.2
- C-H: CN(C)N1[CH]CC(C(F)(F)F)C1 + [H]; 383.2
- C-H: [CH2]N(C)N1CCC(C(F)(F)F)C1 + [H]; 391.4
- C-H: CN(C)N1C[CH]C(C(F)(F)F)C1 + [H]; 414.5
- C-H: CN(C)N1CC[C](C(F)(F)F)C1 + [H]; 415.2
- C-C: CN(C)N1C[CH]CC1 + F[C](F)F; 416.8
- C-F: CN(C)N1CCC([C](F)F)C1 + [F]; 536.2